**Tautomeric equilibria, computed (gas phase, 298.15 K, machine-learned potential, ±1.7 kJ/mol)**

tautomer A,tautomer B,ΔH (A to B) (kJ/mol),ΔG (A to B) (kJ/mol)
O=[N+]([O-])C1CC(F)CO1,[O-][N+](O)=C1CC(F)CO1,63,62
O=[N+]([O-])C1CC(F)CO1,[O-][NH+](O)C1=CC(F)CO1,152,150
O=[N+]([O-])C1COC(O)C1,[O-][N+](O)=C1COC(O)C1,48,47
C#COC(=O)CC(=O)O,C#COC(=O)C=C(O)O,25,30
C#COC(=O)CC(=O)O,C#COC(O)=CC(=O)O,31,37
C=COC(=O)CC(=O)O,C=COC(=O)C=C(O)O,27,31
C=COC(=O)CC(=O)O,C=COC(O)=CC(=O)O,31,34
CSOC(=O)CC(=O)O,CSOC(O)=CC(=O)O,35,41
CSOC(=O)CC(=O)O,CSOC(=O)C=C(O)O,31,36
N#COC(=O)CC(=O)O,N#COC(=O)C=C(O)O,22,27
N#COC(=O)CC(=O)O,N#COC(O)=CC(=O)O,33,38
O=C(O)CC(=O)OF,O=C(C=C(O)O)OF,27,32
O=C(O)CC(=O)OF,O=C(O)C=C(O)OF,77,76
O=C(O)CC(=O)OS,O=C(C=C(O)O)OS,29,33
O=C(O)CC(=O)OS,O=C(O)C=C(O)OS,36,42
C=CC(C(=O)O)C(=O)O,C=CC(C(=O)O)=C(O)O,14,18
CSC(C(=O)O)C(=O)O,CSC(C(=O)O)=C(O)O,5,8
N#CC(C(=O)O)C(=O)O,N#CC(C(=O)O)=C(O)O,-10,-5
NCC(C(=O)O)C(=O)O,NCC(C(=O)O)=C(O)O,23,24